Relaxed molecules, computed positions (Å). Atoms in the order of the SMILES, hydrogens last

atom,x (Å),y (Å),z (Å)
C1,-2.95,3.20,-0.16
C2,-2.51,1.92,0.49
O3,-2.82,0.81,0.14
O4,-1.69,2.18,1.53
C5,-1.14,1.02,2.19
C6,0.11,0.55,1.51
C7,1.34,1.10,1.86
C8,2.50,0.68,1.22
C9,2.44,-0.29,0.23
C10,1.21,-0.85,-0.12
C11,1.13,-1.87,-1.16
C12,0.08,-2.53,-1.74
C13,0.65,-3.42,-2.70
C14,1.99,-3.24,-2.64
O15,2.30,-2.30,-1.71
C16,0.05,-0.43,0.53
H17,-3.34,3.88,0.58
H18,-2.10,3.67,-0.64
H19,-3.71,2.98,-0.91
H20,-1.90,0.24,2.22
H21,-0.93,1.37,3.20
H22,1.39,1.86,2.63
H23,3.46,1.11,1.49
H24,3.34,-0.62,-0.27
H25,-0.96,-2.39,-1.51
H26,0.13,-4.10,-3.35
H27,2.82,-3.68,-3.16
H28,-0.91,-0.85,0.26

Bonds of each atom but hydrogen, with their lengths:
C1: C2 1.50, H17 1.08, H18 1.08, H19 1.09
C2: C1 1.50, O3 1.20, O4 1.35
O3: C2 1.20
O4: C2 1.35, C5 1.44
C5: O4 1.44, C6 1.50, H20 1.09, H21 1.09
C6: C5 1.50, C7 1.39, C16 1.39
C7: C6 1.39, C8 1.39, H22 1.08
C8: C7 1.39, C9 1.39, H23 1.09
C9: C8 1.39, C10 1.40, H24 1.08
C10: C9 1.40, C11 1.46, C16 1.39
C11: C10 1.46, C12 1.37, O15 1.36
C12: C11 1.37, C13 1.43, H25 1.07
C13: C12 1.43, C14 1.35, H26 1.07
C14: C13 1.35, O15 1.36, H27 1.07
O15: C11 1.36, C14 1.36
C16: C6 1.39, C10 1.39, H28 1.08

Double bond: C2=O3
Aromatic bonds: C6:C7, C6:C16, C7:C8, C8:C9, C9:C10, C10:C16, C11:C12, C11:O15, C12:C13, C13:C14, C14:O15

SMILES: CC(=O)OCc1cccc(-c2ccco2)c1

---

atom,x (Å),y (Å),z (Å)
F1,0.26,-3.50,-1.06
C2,-0.57,-2.38,-1.27
C3,-1.17,-1.99,0.04
C4,-1.06,-0.76,0.55
C5,-0.31,0.35,-0.11
C6,0.69,0.95,0.86
C7,1.10,2.39,0.70
C8,0.23,1.97,1.85
C9,0.36,-0.08,-1.37
C10,0.26,-1.30,-1.89
H11,-1.34,-2.73,-1.96
H12,-1.72,-2.76,0.56
H13,-1.53,-0.53,1.50
H14,-1.02,1.16,-0.35
H15,1.46,0.27,1.19
H16,2.12,2.66,0.90
H17,0.63,2.95,-0.10
H18,0.66,1.97,2.84
H19,-0.82,2.26,1.82
H20,0.98,0.66,-1.87
H21,0.78,-1.57,-2.80

Bonds of each atom but hydrogen, with their lengths:
F1: C2 1.41
C2: F1 1.41, C3 1.49, C10 1.50, H11 1.09
C3: C2 1.49, C4 1.34, H12 1.08
C4: C3 1.34, C5 1.49, H13 1.08
C5: C4 1.49, C6 1.52, C9 1.49, H14 1.10
C6: C5 1.52, C7 1.51, C8 1.49, H15 1.08
C7: C6 1.51, C8 1.50, H16 1.07, H17 1.08
C8: C6 1.49, C7 1.50, H18 1.08, H19 1.09
C9: C5 1.49, C10 1.33, H20 1.09
C10: C2 1.50, C9 1.33, H21 1.08

Double bonds: C3=C4, C9=C10

SMILES: F[C@H]1C=C[C@@H](C2CC2)C=C1